**Heats of reaction (calculated, isolated molecules, 298.15 K, ±0.4 to 1.1 kcal/mol)**

reaction	heat of reaction (kcal/mol)
Sc1ncccc1Br + chlorine, ClCl ⇌ Sc1nccc(Cl)c1Br + hydrogen chloride, Cl	-27.3
Sc1ncccc1Br + nitric acid, O[N+](=O)[O-] ⇌ O=[N+]([O-])c1ccc(Br)c(S)n1 + water, O	-27.5
Sc1ncccc1Br + nitric acid, O[N+](=O)[O-] ⇌ O=[N+]([O-])c1ccnc(S)c1Br + water, O	-21.0
Sc1ncccc1Br + hydrogen chloride, Cl ⇌ Sc1ncccc1Cl + hydrogen bromide, Br	1.1
Sc1ncccc1Br + chlorine, ClCl ⇌ Sc1ncc(Cl)cc1Br + hydrogen chloride, Cl	-27.5
COC(=O)c1cc(C(=O)Nc2cccnn2)cnn1 + nitric acid, O[N+](=O)[O-] ⇌ COC(=O)c1cc(C(=O)Nc2cccnn2)c([N+](=O)[O-])nn1 + water, O	-20.6
COC(=O)c1cc(C(=O)Nc2cccnn2)cnn1 + water, O ⇌ methanol, CO + O=C(Nc1cccnn1)c1cnnc(C(=O)O)c1	5.5
COC(=O)c1cc(C(=O)Nc2cccnn2)cnn1 + chlorine, ClCl ⇌ O=C(Nc1cccnn1)c1cnnc(C(=O)OCCl)c1 + hydrogen chloride, Cl	-27.3
COC(=O)c1cc(C(=O)Nc2cccnn2)cnn1 + water, O ⇌ COC(=O)c1cc(C(=O)O)cnn1 + Nc1cccnn1	1.8
COC(=O)c1cc(C(=O)Nc2cccnn2)cnn1 + chlorine, ClCl ⇌ COC(=O)c1cc(C(=O)Nc2nnccc2Cl)cnn1 + hydrogen chloride, Cl	-22.8
COC(=O)c1cc(C(=O)Nc2cccnn2)cnn1 + methane, C ⇌ methyl formate, COC=O + Cc1cc(C(=O)Nc2cccnn2)cnn1	3.7
COC(=O)c1cc(C(=O)Nc2cccnn2)cnn1 + chlorine, ClCl ⇌ COC(=O)c1cc(C(=O)Nc2ccc(Cl)nn2)cnn1 + hydrogen chloride, Cl	-28.5
COC(=O)c1cc(C(=O)Nc2cccnn2)cnn1 + nitric acid, O[N+](=O)[O-] ⇌ COC(=O)c1cc(C(=O)Nc2ccc([N+](=O)[O-])nn2)cnn1 + water, O	-25.0
COC1CC(N)OC1=O + chlorine, ClCl ⇌ NC1CC(OCCl)C(=O)O1 + hydrogen chloride, Cl	-29.1
COC1CC(N)OC1=O + chlorine, ClCl ⇌ COC1(Cl)CC(N)OC1=O + hydrogen chloride, Cl	-31.4
Cc1ccc(-c2ccc(CO)o2)cc1 + chlorine, ClCl ⇌ Cc1ccc(-c2ccc(C(O)Cl)o2)cc1 + hydrogen chloride, Cl	-31.8
Cc1ccc(-c2ccc(CO)o2)cc1 + nitric acid, O[N+](=O)[O-] ⇌ Cc1ccc(-c2cc([N+](=O)[O-])c(CO)o2)cc1 + water, O	-29.6
Cc1ccc(-c2ccc(CO)o2)cc1 + chlorine, ClCl ⇌ Cc1ccc(-c2ccc(CO)o2)cc1Cl + hydrogen chloride, Cl	-30.2
Cc1ccc(-c2ccc(CO)o2)cc1 + nitric acid, O[N+](=O)[O-] ⇌ Cc1ccc(-c2ccc(CO)o2)cc1[N+](=O)[O-] + water, O	-28.5
Cc1ccc(-c2ccc(CO)o2)cc1 ⇌ Cc1ccc(-c2ccc(C=O)o2)cc1 + hydrogen, [H][H]	14.6
Cc1ccc(-c2ccc(CO)o2)cc1 + methane, C ⇌ methanol, CO + Cc1ccc(-c2ccc(C)o2)cc1	3.6
Cc1ccc(-c2ccc(CO)o2)cc1 + chlorine, ClCl ⇌ OCc1ccc(-c2ccc(CCl)cc2)o1 + hydrogen chloride, Cl	-27.2
Cc1ccc(-c2ccc(CO)o2)cc1 + chlorine, ClCl ⇌ Cc1ccc(-c2ccc(CO)o2)c(Cl)c1 + hydrogen chloride, Cl	-27.6
COC(=O)c1nc(O)cc(C2CC2)n1 + chlorine, ClCl ⇌ COC(=O)c1nc(O)cc(C2(Cl)CC2)n1 + hydrogen chloride, Cl	-27.7
COC(=O)c1nc(O)cc(C2CC2)n1 + water, O ⇌ methanol, CO + O=C(O)c1nc(O)cc(C2CC2)n1	6.6
COC(=O)c1nc(O)cc(C2CC2)n1 + methane, C ⇌ methyl formate, COC=O + Cc1nc(O)cc(C2CC2)n1	0.8
COC(=O)c1nc(O)cc(C2CC2)n1 + nitric acid, O[N+](=O)[O-] ⇌ COC(=O)c1nc(O)c([N+](=O)[O-])c(C2CC2)n1 + water, O	-21.3
COC(=O)c1nc(O)cc(C2CC2)n1 + hydrogen, [H][H] ⇌ COC(=O)c1nc(O)cc(C(C)C)n1	-35.2
COC(=O)c1nc(O)cc(C2CC2)n1 + hydrogen, [H][H] ⇌ CCCc1cc(O)nc(C(=O)OC)n1	-33.7
COC(=O)c1nc(O)cc(C2CC2)n1 + chlorine, ClCl ⇌ COC(=O)c1nc(O)cc(C2CC2Cl)n1 + hydrogen chloride, Cl	-27.7
COC(=O)c1nc(O)cc(C2CC2)n1 + chlorine, ClCl ⇌ COC(=O)c1nc(O)c(Cl)c(C2CC2)n1 + hydrogen chloride, Cl	-25.9
NC(O)([SiH3])CO + methane, C ⇌ ethanol, CCO + NC(O)[SiH3]	8.5
NC(O)([SiH3])CO + chlorine, ClCl ⇌ NC(O)([SiH3])C(O)Cl + hydrogen chloride, Cl	-36.6
NC(O)([SiH3])CO ⇌ NC([SiH3])=CO + water, O	3.4
NC(O)([SiH3])CO + methane, C ⇌ CC(N)(O)[SiH3] + methanol, CO	7.0
NC(O)([SiH3])CO ⇌ NC(O)([SiH3])C=O + hydrogen, [H][H]	17.1
O=CCC=CCO + methane, C ⇌ CC=CCO + acetaldehyde, CC=O	1.5
O=CCC=CCO + hydrogen, [H][H] ⇌ OCC=CCCO	-17.9
O=CCC=CCO + hydrogen bromide, Br ⇌ O=CCC(Br)CCO	-17.9
O=CCC=CCO + methane, C ⇌ formaldehyde, C=O + CCC=CCO	10.1
O=CCC=CCO + water, O ⇌ O=CCCC(O)CO	-13.1
O=CCC=CCO + hydrogen cyanide, C#N ⇌ N#CC(O)CC=CCO	-13.9
O=CCC=CCO ⇌ O=CC=CCC=O + hydrogen, [H][H]	14.3
O=CCC=CCO + 1,3-butadiene, C=CC=C ⇌ O=CCC1CC=CCC1CO	-41.9